# Calculated bonds broken and formed (isolated molecules, 298.15 K, bond dissociation enthalpies in kJ/mol, ±2 kJ/mol)

CC(=O)CN(C)[N+](=O)[O-] + Br -> CBr + CC(=O)CN[N+](=O)[O-]: ΔH 4.3 kJ/mol
  broken: C-N in CC(=O)CN(C)[N+](=O)[O-] 364.0, Br-H in Br 364.7
  formed: C-Br in CBr 293.5, N-H in CC(=O)CN[N+](=O)[O-] 430.9

CN(CBr)[N+](=O)[O-] + C -> CN(C)[N+](=O)[O-] + CBr: ΔH 21.5 kJ/mol
  broken: N-C in CN(CBr)[N+](=O)[O-] 356.7, C-H in C 438.0
  formed: N-C in CN(C)[N+](=O)[O-] 352.3, C-H in CBr 420.9